## Computed bond strengths (gas phase, 298.15 K, some bonds left out, ±0.5 kcal/mol)

### N#CC1CCCC(C(=O)OO)C1

bond  radicals formed                                  bond dissociation enthalpy (kcal/mol)
C-C   [C]#N + O=C(OO)C1C[CH]CCC1                       119.4
C-H   N#CC1[CH]C(C(=O)OO)CCC1 + hydrogen atom ([H])    101.5
C-H   N#CC1[CH]CCC(C(=O)OO)C1 + hydrogen atom ([H])    100.8
C-H   N#CC1CC[CH]C(C(=O)OO)C1 + hydrogen atom ([H])    100.3
C-H   N#CC1C[CH]CC(C(=O)OO)C1 + hydrogen atom ([H])    99.8
O-H   N#CC1CCCC(C(=O)O[O])C1 + hydrogen atom ([H])     97.2
C-H   N#CC1CCC[C](C(=O)OO)C1 + hydrogen atom ([H])     92.0
C-H   N#C[C]1CCCC(C(=O)OO)C1 + hydrogen atom ([H])     90.9
C-O   N#CC1CCCC([C]=O)C1 + [O]O                        82.6
O-O   N#CC1CCCC(C([O])=O)C1 + hydroxyl radical ([OH])  46.3

### N#CC1CCCC(C(F)(F)F)C1

bond  radicals formed                                 bond dissociation enthalpy (kcal/mol)
C-F   N#CC1CCCC([C](F)F)C1 + fluorine atom ([F])      127.8
C-C   [C]#N + FC(F)(F)C1C[CH]CCC1                     119.6
C-H   N#CC1[CH]C(C(F)(F)F)CCC1 + hydrogen atom ([H])  101.5
C-H   N#CC1[CH]CCC(C(F)(F)F)C1 + hydrogen atom ([H])  100.8
C-H   N#CC1CCC[C](C(F)(F)F)C1 + hydrogen atom ([H])   100.3
C-H   N#CC1CC[CH]C(C(F)(F)F)C1 + hydrogen atom ([H])  100.2
C-C   N#CC1C[CH]CCC1 + F[C](F)F                       100.1
C-H   N#CC1C[CH]CC(C(F)(F)F)C1 + hydrogen atom ([H])  99.9
C-H   N#C[C]1CCCC(C(F)(F)F)C1 + hydrogen atom ([H])   91.1

### N#CC1CCCC(C=O)C1

bond  radicals formed                            bond dissociation enthalpy (kcal/mol)
C-C   [C]#N + O=CC1C[CH]CCC1                     120.3
C-H   N#CC1[CH]CCC(C=O)C1 + hydrogen atom ([H])  101.1
C-H   N#CC1[CH]C(C=O)CCC1 + hydrogen atom ([H])  101.0
C-H   N#CC1C[CH]CC(C=O)C1 + hydrogen atom ([H])  99.8
C-H   N#CC1CC[CH]C(C=O)C1 + hydrogen atom ([H])  99.6
C-H   N#C[C]1CCCC(C=O)C1 + hydrogen atom ([H])   91.0
C-H   N#CC1CCCC([C]=O)C1 + hydrogen atom ([H])   89.7
C-H   N#CC1CCC[C](C=O)C1 + hydrogen atom ([H])   88.0
C-C   N#CC1C[CH]CCC1 + formyl radical ([CH]=O)   82.7

### N#CC1CCCC(Cc2ccccc2)C1

bond  radicals formed                                   bond dissociation enthalpy (kcal/mol)
C-C   [C]#N + [CH]1CCCC(Cc2ccccc2)C1                    120.6
C-H   N#CC1CCCC(Cc2cc[c]cc2)C1 + hydrogen atom ([H])    112.9
C-H   N#CC1CCCC(Cc2c[c]ccc2)C1 + hydrogen atom ([H])    112.5
C-H   N#CC1CCCC(Cc2[c]cccc2)C1 + hydrogen atom ([H])    112.5
C-C   [CH2]C1CCCC(C#N)C1 + phenyl radical ([c]1ccccc1)  103.8
C-H   N#CC1[CH]C(Cc2ccccc2)CCC1 + hydrogen atom ([H])   100.7
C-H   N#CC1[CH]CCC(Cc2ccccc2)C1 + hydrogen atom ([H])   100.4
C-H   N#CC1C[CH]CC(Cc2ccccc2)C1 + hydrogen atom ([H])   99.5
C-H   N#CC1CC[CH]C(Cc2ccccc2)C1 + hydrogen atom ([H])   99.4
C-H   N#CC1CCC[C](Cc2ccccc2)C1 + hydrogen atom ([H])    97.6
C-H   N#C[C]1CCCC(Cc2ccccc2)C1 + hydrogen atom ([H])    90.7
C-H   N#CC1CCCC([CH]c2ccccc2)C1 + hydrogen atom ([H])   88.2
C-C   N#CC1C[CH]CCC1 + benzyl radical ([CH2]c1ccccc1)   77.6

### N#CC1CCCC(Cl)C1

bond  radicals formed                           bond dissociation enthalpy (kcal/mol)
C-C   [C]#N + ClC1C[CH]CCC1                     119.5
C-H   N#CC1[CH]CCC(Cl)C1 + hydrogen atom ([H])  100.9
C-H   N#CC1C[CH]CC(Cl)C1 + hydrogen atom ([H])  99.8
C-H   N#CC1[CH]C(Cl)CCC1 + hydrogen atom ([H])  99.7
C-H   N#CC1CC[CH]C(Cl)C1 + hydrogen atom ([H])  98.4
C-H   N#CC1CCC[C](Cl)C1 + hydrogen atom ([H])   96.9
C-H   N#C[C]1CCCC(Cl)C1 + hydrogen atom ([H])   90.9
C-Cl  N#CC1C[CH]CCC1 + chlorine atom ([Cl])     85.3

### N#CC1CCCC(F)C1

bond  radicals formed                          bond dissociation enthalpy (kcal/mol)
C-C   [C]#N + FC1C[CH]CCC1                     119.8
C-F   N#CC1C[CH]CCC1 + fluorine atom ([F])     114.9
C-H   N#CC1[CH]C(F)CCC1 + hydrogen atom ([H])  101.7
C-H   N#CC1CC[CH]C(F)C1 + hydrogen atom ([H])  100.5
C-H   N#CC1[CH]CCC(F)C1 + hydrogen atom ([H])  100.4
C-H   N#CC1C[CH]CC(F)C1 + hydrogen atom ([H])  99.7
C-H   N#CC1CCC[C](F)C1 + hydrogen atom ([H])   99.1
C-H   N#C[C]1CCCC(F)C1 + hydrogen atom ([H])   91.1

### N#CC1CCCC(P(=O)(O)O)C1

bond  radicals formed                                  bond dissociation enthalpy (kcal/mol)
O-P   N#CC1CCCC([P](=O)O)C1 + hydroxyl radical ([OH])  121.6
C-C   [C]#N + O=P(O)(O)C1C[CH]CCC1                     120.2
O-H   N#CC1CCCC(P([O])(=O)O)C1 + hydrogen atom ([H])   114.8
C-H   N#CC1[CH]C(P(=O)(O)O)CCC1 + hydrogen atom ([H])  101.5
C-H   N#CC1[CH]CCC(P(=O)(O)O)C1 + hydrogen atom ([H])  100.9
C-H   N#CC1C[CH]CC(P(=O)(O)O)C1 + hydrogen atom ([H])  99.8
C-H   N#CC1CC[CH]C(P(=O)(O)O)C1 + hydrogen atom ([H])  98.4
C-H   N#CC1CCC[C](P(=O)(O)O)C1 + hydrogen atom ([H])   94.4
C-H   N#C[C]1CCCC(P(=O)(O)O)C1 + hydrogen atom ([H])   90.8
C-P   N#CC1C[CH]CCC1 + O=[P](O)O                       90.6

### N#CC1CCCC(S)C1

bond  radicals formed                           bond dissociation enthalpy (kcal/mol)
C-C   [C]#N + SC1C[CH]CCC1                      119.7
C-H   N#CC1[CH]C(S)CCC1 + hydrogen atom ([H])   101.0
C-H   N#CC1[CH]CCC(S)C1 + hydrogen atom ([H])   100.4
C-H   N#CC1C[CH]CC(S)C1 + hydrogen atom ([H])   99.3
C-H   N#CC1CC[CH]C(S)C1 + hydrogen atom ([H])   99.1
C-H   N#CC1CCC[C](S)C1 + hydrogen atom ([H])    93.1
C-H   N#C[C]1CCCC(S)C1 + hydrogen atom ([H])    90.5
S-H   N#CC1CCCC([S])C1 + hydrogen atom ([H])    87.6
C-S   N#CC1C[CH]CCC1 + sulfanyl radical ([SH])  74.4